Acidities of O=C(COP(=O)(O)O)NCCc1ccccc1 (calculated, isolated molecules, 298.15 K, ±3 kJ/mol)

{"ion_formed": "O=C(COP(=O)([O-])O)NCCc1ccccc1", "atom": "O", "deprotonation_enthalpy_kj_per_mol": 1336}